Calculated effects of one substituent (gas phase, 298.15 K, from a machine-learned potential, ±0.02 eV):

**Bond dissociation enthalpy**

substituent: molecule, product, bond dissociation enthalpy (eV)
methylthio: CSCNCC(N)=O, CSC[N]CC(N)=O + [H], 4.086
methoxycarbonyl: COC(=O)CNCC(N)=O, COC(=O)C[N]CC(N)=O + [H], 4.217
formyl: NC(=O)CNCC=O, NC(=O)C[N]CC=O + [H], 4.151
trifluoromethyl: NC(=O)CNCC(F)(F)F, NC(=O)C[N]CC(F)(F)F + [H], 4.141
bromo: NC(=O)CNCBr, NC(=O)C[N]CBr + [H], 4.266
methoxy: COCNCC(N)=O, COC[N]CC(N)=O + [H], 4.164
acetoxy: CC(=O)OCNCC(N)=O, CC(=O)OC[N]CC(N)=O + [H], 4.229
chloro: NC(=O)CNCCl, NC(=O)C[N]CCl + [H], 4.269
mercapto: NC(=O)CNCS, NC(=O)C[N]CS + [H], 4.132
hydroxymethyl: NC(=O)CNCCO, NC(=O)C[N]CCO + [H], 4.095
ethyl: CCCNCC(N)=O, CCC[N]CC(N)=O + [H], 4.062
methylsulfonyl: CS(=O)(=O)CNCC(N)=O, CS(=O)(=O)C[N]CC(N)=O + [H], 4.226
phenyl: NC(=O)CNCc1ccccc1, NC(=O)C[N]Cc1ccccc1 + [H], 4.124
acetamido: CC(=O)NCNCC(N)=O, CC(=O)NC[N]CC(N)=O + [H], 4.127
fluoro: NC(=O)CNCF, NC(=O)C[N]CF + [H], 4.262
acetyl: CC(=O)CNCC(N)=O, CC(=O)C[N]CC(N)=O + [H], 4.191
aminomethyl: NCCNCC(N)=O, NCC[N]CC(N)=O + [H], 4.077
tert-butyl: CC(C)(C)CNCC(N)=O, CC(C)(C)C[N]CC(N)=O + [H], 4.047
benzyl: NC(=O)CNCCc1ccccc1, NC(=O)C[N]CCc1ccccc1 + [H], 4.139
hydroxy: NC(=O)CNCO, NC(=O)C[N]CO + [H], 4.190
vinyl: C=CCNCC(N)=O, C=CC[N]CC(N)=O + [H], 4.101
H: CNCC(N)=O, C[N]CC(N)=O + [H], 4.068
nitro: NC(=O)CNC[N+](=O)[O-], NC(=O)C[N]C[N+](=O)[O-] + [H], 4.338
amino: NCNCC(N)=O, NC[N]CC(N)=O + [H], 4.052
ethynyl: C#CCNCC(N)=O, C#CC[N]CC(N)=O + [H], 4.160
dimethylamino: CN(C)CNCC(N)=O, CN(C)C[N]CC(N)=O + [H], 4.082
carbamoyl: NC(=O)CNCC(N)=O, NC(=O)C[N]CC(N)=O + [H], 4.030
carboxy: NC(=O)CNCC(=O)O, NC(=O)C[N]CC(=O)O + [H], 4.209
cyclopropyl: NC(=O)CNCC1CC1, NC(=O)C[N]CC1CC1 + [H], 4.105
methyl: CCNCC(N)=O, CC[N]CC(N)=O + [H], 4.071
cyano: N#CCNCC(N)=O, N#CC[N]CC(N)=O + [H], 4.179
isopropyl: CC(C)CNCC(N)=O, CC(C)C[N]CC(N)=O + [H], 4.047

substituent: molecule, product, bond dissociation enthalpy (eV)
dimethylphosphino: CP(C)CC(CC=O)B(O)O, [CH2]P(C)C + O=CC[CH]B(O)O, 3.446
carboxymethyl: O=CCC(CCC(=O)O)B(O)O, O=CC[CH]B(O)O + [CH2]CC(=O)O, 3.593
4-(trifluoromethyl)phenyl: O=CCC(Cc1ccc(C(F)(F)F)cc1)B(O)O, O=CC[CH]B(O)O + [CH2]c1ccc(C(F)(F)F)cc1, 3.106
vinyl: C=CCC(CC=O)B(O)O, [CH2]C=C + O=CC[CH]B(O)O, 2.971
hydroxymethyl: O=CCC(CCO)B(O)O, O=CC[CH]B(O)O + [CH2]CO, 3.675
aminomethyl: NCCC(CC=O)B(O)O, [CH2]CN + O=CC[CH]B(O)O, 3.607
acetoxy: CC(=O)OCC(CC=O)B(O)O, [CH2]OC(C)=O + O=CC[CH]B(O)O, 3.630
H: CC(CC=O)B(O)O, [CH3] + O=CC[CH]B(O)O, 3.610

**Proton affinity**

substituent: molecule, product, proton affinity (eV)
ethynyl: C#CC(=O)CC1CC1, C#CC(=[OH+])CC1CC1, 8.630
trifluoromethyl: O=C(CC1CC1)C(F)(F)F, [OH+]=C(CC1CC1)C(F)(F)F, 7.882
phenoxy: O=C(CC1CC1)Oc1ccccc1, [OH+]=C(CC1CC1)Oc1ccccc1, 8.894
dimethylphosphino: CP(C)C(=O)CC1CC1, CP(C)C(=[OH+])CC1CC1, 9.158
acetyl: CC(=O)C(=O)CC1CC1, CC(=O)C(=[OH+])CC1CC1, 8.391
hydroxy: carboxymethylcyclopropane (O=C(O)CC1CC1), OC(=[OH+])CC1CC1, 8.552
benzyl: O=C(Cc1ccccc1)CC1CC1, [OH+]=C(Cc1ccccc1)CC1CC1, 8.986
isopropyl: CC(C)C(=O)CC1CC1, CC(C)C(=[OH+])CC1CC1, 9.002
2-oxopropyl: CC(=O)CC(=O)CC1CC1, CC(=O)CC(=[OH+])CC1CC1, 9.112
carboxymethyl: O=C(O)CC(=O)CC1CC1, O=C(O)CC(=[OH+])CC1CC1, 8.982
propargyl: C#CCC(=O)CC1CC1, C#CCC(=[OH+])CC1CC1, 8.750
H: O=CCC1CC1, [OH+]=CCC1CC1, 8.408
chloro: O=C(Cl)CC1CC1, [OH+]=C(Cl)CC1CC1, 8.022